Calculated conformers (gas phase, atoms numbered as in the SMILES, hydrogens last, ±0.1 kcal/mol)

CP(C)[C@@]12CC[C@@H](F)CN[C@H]1CCCCNC2

conformer: shape; energy above the lowest (kcal/mol)
- 1: C1-P2-C4-C5 -33°; 0.00
- 2: C1-P2-C4-C5 68°; 1.20
- 3: C1-P2-C4-C5 -176°; 2.75
- 4: C1-P2-C4-C5 -82°; 2.84
- 5: C1-P2-C4-C5 -162°; 3.99

CP(C)[C@@]12CC[C@H](F)CN[C@@H]1CCCCNC2

- 1: C1-P2-C4-C5 175°; 0.00
- 2: C1-P2-C4-C5 85°; 0.74
- 3: C1-P2-C4-C5 54°; 2.57
- 4: C1-P2-C4-C5 60°; 3.43
- 5: C1-P2-C4-C5 -41°; 4.97

CP(C)[C@@]12CC[C@H](F)CN[C@H]1CCCCNC2

- 1: C1-P2-C4-C5 -56°; 0.00
- 2: C1-P2-C4-C5 56°; 2.08
- 3: C1-P2-C4-C5 173°; 3.22
- 4: C1-P2-C4-C5 -28°; 3.55

NCN(O)c1n[nH]c(/C=N/O)n1

conformer: shape | energy above the lowest (kcal/mol)
- 1: H13-N1-C2-N3 -55°; N1-C2-N3-O4 61°; C2-N3-O4-H17 133°; C2-N3-C5-N6 154°; N7-C8-C9-N10 0° | 0.00
- 2: H13-N1-C2-N3 60°; N1-C2-N3-O4 -69°; C2-N3-O4-H17 145°; C2-N3-C5-N6 -21°; N7-C8-C9-N10 -1° | 0.97
- 3: H13-N1-C2-N3 59°; N1-C2-N3-O4 -71°; C2-N3-O4-H17 143°; C2-N3-C5-N6 145°; N7-C8-C9-N10 1° | 1.14
- 4: H13-N1-C2-N3 54°; N1-C2-N3-O4 -166°; C2-N3-O4-H17 138°; C2-N3-C5-N6 -13°; N7-C8-C9-N10 1° | 1.50
- 5: H13-N1-C2-N3 64°; N1-C2-N3-O4 162°; C2-N3-O4-H17 -135°; C2-N3-C5-N6 -158°; N7-C8-C9-N10 0° | 1.87

NCN(O)c1n[nH]c(/C=N\O)n1

- 1: H13-N1-C2-N3 64°; N1-C2-N3-O4 59°; C2-N3-O4-H17 137°; C2-N3-C5-N6 -18°; N7-C8-C9-N10 0°; hydrogen bond N7-H···O11 2.12 Å | 0.00
- 2: H13-N1-C2-N3 60°; N1-C2-N3-O4 -70°; C2-N3-O4-H17 146°; C2-N3-C5-N6 -22°; N7-C8-C9-N10 -1°; hydrogen bond N7-H···O11 2.12 Å | 1.15
- 3: H13-N1-C2-N3 58°; N1-C2-N3-O4 70°; C2-N3-O4-H17 -141°; C2-N3-C5-N6 -147°; N7-C8-C9-N10 0°; hydrogen bond N7-H···O11 2.12 Å | 1.24
- 4: H13-N1-C2-N3 55°; N1-C2-N3-O4 -165°; C2-N3-O4-H17 140°; C2-N3-C5-N6 -15°; N7-C8-C9-N10 0°; hydrogen bond N7-H···O11 2.12 Å | 1.69
- 5: H13-N1-C2-N3 56°; N1-C2-N3-O4 -161°; C2-N3-O4-H17 133°; C2-N3-C5-N6 158°; N7-C8-C9-N10 0°; hydrogen bond N7-H···O11 2.12 Å | 1.91

NC(=O)[C@@H]1O[C@H]1C=O

- 1: H9-N1-C2-O3 6°; N1-C2-C4-O5 8°; O5-C6-C7-O8 -153° | 0.00
- 2: H9-N1-C2-O3 7°; N1-C2-C4-O5 6°; O5-C6-C7-O8 20° | 2.06
- 3: H9-N1-C2-O3 178°; N1-C2-C4-O5 122°; O5-C6-C7-O8 -158° | 6.43

13
NC(=O)[C@@H]1O[C@H]1C=O conformer 1, 0.00 kcal/mol
N 0.20 -1.68 -1.40
C -0.68 -1.35 -0.43
O -1.41 -2.13 0.14
C -0.68 0.10 -0.05
O 0.09 0.99 -0.85
C 0.56 0.70 0.47
C 0.45 1.84 1.42
O 1.18 1.98 2.37
H 0.20 -2.62 -1.74
H 0.64 -0.95 -1.94
H -1.64 0.48 0.29
H 1.46 0.10 0.54
H -0.37 2.55 1.19

13
NC(=O)[C@@H]1O[C@H]1C=O conformer 2, 2.06 kcal/mol
N -0.99 -0.53 1.90
C -1.41 -0.28 0.63
O -2.53 0.07 0.33
C -0.34 -0.43 -0.41
O 0.92 -0.93 0.01
C 0.85 0.44 -0.35
C 1.51 0.83 -1.64
O 1.76 0.03 -2.51
H -1.68 -0.52 2.63
H -0.11 -0.98 2.04
H -0.67 -0.76 -1.38
H 0.94 1.14 0.48
H 1.74 1.90 -1.75

13
NC(=O)[C@@H]1O[C@H]1C=O conformer 3, 6.43 kcal/mol
N -1.45 -0.35 1.50
C -1.60 0.22 0.28
O -2.66 0.49 -0.22
C -0.30 0.57 -0.41
O -0.09 -0.01 -1.68
C 0.76 -0.43 -0.61
C 2.17 0.04 -0.70
O 3.08 -0.51 -0.14
H -0.55 -0.58 1.87
H -2.28 -0.57 2.03
H -0.03 1.62 -0.34
H 0.62 -1.45 -0.27
H 2.32 0.95 -1.31